# Computed electron affinities of radicals (gas phase, 298.15 K, ±1.9 kJ/mol)

radical: anion, electron affinity (kJ/mol)
CC#CCC([O])O: CC#CCC([O-])O, 247
CC(C)(C)CC=CC[NH]: CC(C)(C)CC=CC[NH-], 89